## Computed bond lengths and angles of 1-(2-furyl)naphthalene, c1coc(-c2cccc3ccccc23)c1 (isolated molecules, atoms numbered as in the SMILES, hydrogens last)

| bond | length (Å) |
| --- | --- |
| C1:C2 | 1.354 |
| C2:O3 | 1.358 |
| O3:C4 | 1.367 |
| C4-C5 | 1.462 |
| C5:C6 | 1.380 |
| C6:C7 | 1.407 |
| C7:C8 | 1.369 |
| C8:C9 | 1.416 |
| C9:C10 | 1.417 |
| C10:C11 | 1.370 |
| C11:C12 | 1.411 |
| C12:C13 | 1.372 |
| C13:C14 | 1.419 |
| C4:C15 | 1.364 |
| C15:C1 | 1.430 |
| C14:C5 | 1.431 |
| C14:C9 | 1.422 |

| angle | value (degrees) |
| --- | --- |
| C2-C1-C15 | 106.0 |
| C1-C2-O3 | 110.6 |
| C2-O3-C4 | 107.3 |
| O3-C4-C5 | 115.9 |
| O3-C4-C15 | 109.4 |
| C5-C4-C15 | 134.5 |
| C4-C5-C6 | 118.4 |
| C4-C5-C14 | 122.1 |
| C6-C5-C14 | 119.5 |
| C5-C6-C7 | 121.3 |
| C6-C7-C8 | 120.1 |
| C7-C8-C9 | 120.4 |
| C8-C9-C10 | 120.7 |
| C8-C9-C14 | 119.9 |